Geometry and vibrations of CN(C)[C@@H]1CC[C@H](Cc2csnc2S(N)(=O)=O)C[C@@H]1S(N)(=O)=O, C12H22N4O4S3 (computed, gas phase, Å, at the energy minimum)

Vibrational wavenumbers, cm⁻¹: 20, 38, 55, 58, 75, 84, 98, 119, 133, 140, 186, 196, 218, 231, 235, 255, 263, 275, 284, 292, 309, 313, 320, 330, 355, 365, 387, 416, 444, 451, 455, 467, 485, 492, 513, 530, 545, 560, 589, 605, 625, 650, 684, 722, 755, 768, 793, 797, 810, 837, 858, 880, 897, 900, 914, 933, 942, 954, 986, 1025, 1054, 1070, 1085, 1096, 1103, 1117, 1121, 1122, 1140, 1152, 1171, 1174, 1185, 1199, 1205, 1212, 1231, 1253, 1281, 1298, 1304, 1313, 1334, 1349, 1357, 1363, 1369, 1378, 1386, 1396, 1402, 1411, 1423, 1441, 1450, 1480, 1484, 1491, 1498, 1505, 1510, 1515, 1528, 1537, 1541, 1549, 1608, 2963, 2979, 2994, 3024, 3027, 3044, 3055, 3061, 3072, 3082, 3083, 3086, 3099, 3127, 3131, 3133, 3149, 3233, 3391, 3471, 3555, 3620
Zero-point energy: 229.4 kcal/mol
Entropy at 298.15 K (vibrations below 60 cm^-1 counted as 60): 658.2 J/(mol K)
Rotational constants (GHz): 0.331, 0.146, 0.143

45
CN(C)[C@@H]1CC[C@H](Cc2csnc2S(N)(=O)=O)C[C@@H]1S(N)(=O)=O C12H22N4O4S3
C 3.0885 2.0464 -1.7314
N 1.8877 1.3516 -1.2807
C 1.5543 0.2931 -2.2281
C 2.0317 0.9619 0.1371
C 2.6274 -0.4268 0.4314
C 1.6479 -1.5991 0.3271
C 0.3397 -1.3698 1.0837
C -0.6371 -2.5197 0.7837
C -2.0138 -2.2661 1.3240
C -2.3893 -2.5409 2.6179
S -3.9724 -2.0089 2.8976
N -4.2087 -1.4335 1.3877
C -3.1174 -1.6354 0.6735
S -3.2342 -1.0701 -1.0180
N -3.3549 0.5444 -0.9448
O -4.4634 -1.5663 -1.5247
O -1.9899 -1.3566 -1.6592
C -0.2678 -0.0204 0.7130
C 0.7306 1.0995 0.9374
S -0.0181 2.7034 0.7427
N -0.7026 2.5668 -0.7582
O 1.0305 3.6782 0.7681
O -1.1123 2.8289 1.6572
H 2.9453 2.3780 -2.7586
H 3.9815 1.4062 -1.7049
H 3.2591 2.9202 -1.1064
H 0.6098 -0.1827 -1.9786
H 2.3317 -0.4779 -2.3025
H 1.4445 0.7450 -3.2133
H 2.7135 1.7008 0.5557
H 3.4889 -0.5971 -0.2173
H 3.0173 -0.3897 1.4523
H 2.1332 -2.5008 0.7069
H 1.4042 -1.7997 -0.7160
H 0.5455 -1.3603 2.1612
H -0.6916 -2.6634 -0.2931
H -0.2464 -3.4394 1.2220
H -1.7967 -3.0222 3.3800
H -4.1751 0.8608 -0.4470
H -2.4981 1.0328 -0.7034
H -0.5700 -0.0425 -0.3315
H -1.1572 0.1746 1.3140
H 1.0031 1.1261 1.9989
H -1.2645 3.3942 -0.9300
H 0.0656 2.4764 -1.4256